## Computed enthalpies of homolysis (gas phase, 298.15 K, some bonds left out, ±0.5 kcal/mol)

### O=CC(CS)c1cccs1

bond: radicals formed, enthalpy of homolysis (kcal/mol)
C-H: O=CC(CS)c1cc[c]s1 + [H], 117.8
C-H: O=CC(CS)c1[c]ccs1 + [H], 115.8
C-H: O=CC(CS)c1c[c]cs1 + [H], 115.6
C-C: O=C[CH]CS + [c]1cccs1, 97.2
C-H: O=CC([CH]S)c1cccs1 + [H], 94.1
C-H: O=[C]C(CS)c1cccs1 + [H], 90.5
S-H: O=CC(C[S])c1cccs1 + [H], 87.8
C-H: O=C[C](CS)c1cccs1 + [H], 77.0
C-S: [CH2]C(C=O)c1cccs1 + [SH], 76.0
C-C: [CH]=O + SC[CH]c1cccs1, 67.1
C-C: O=C[CH]c1cccs1 + [CH2]S, 62.6

### CC(C)(C)C1CCC(S)C1

C-H: [CH2]C(C)(C)C1CCC(S)C1 + [H], 101.6
C-H: CC(C)(C)C1C[CH]C(S)C1 + [H], 96.2
C-H: CC(C)(C)C1[CH]CC(S)C1 + [H], 96.0
C-H: CC(C)(C)C1[CH]C(S)CC1 + [H], 95.1
C-H: CC(C)(C)[C]1CCC(S)C1 + [H], 94.2
C-H: CC(C)(C)C1CC[C](S)C1 + [H], 90.9
S-H: CC(C)(C)C1CCC([S])C1 + [H], 87.2
C-C: [CH3] + C[C](C)C1CCC(S)C1, 86.9
C-C: C[C](C)C + SC1C[CH]CC1, 82.2
C-S: CC(C)(C)C1C[CH]CC1 + [SH], 72.1

### C=CC(O)COC

C-H: [CH]=CC(O)COC + [H], 111.3
C-H: C=[C]C(O)COC + [H], 109.9
O-H: C=CC([O])COC + [H], 107.0
C-H: C=CC(O)[CH]OC + [H], 97.1
C-H: [CH2]OCC(O)C=C + [H], 96.8
C-C: [CH]=C + COC[CH]O, 96.6
C-O: [CH2]C(O)C=C + C[O], 87.6
C-O: C=CC(O)C[O] + [CH3], 84.0
C-O: C=C[CH]COC + [OH], 83.1
C-H: C=C[C](O)COC + [H], 80.8
C-C: C=C[CH]O + [CH2]OC, 69.0

### CC(=O)Nc1cccc(CCCO)c1

C-H: CC(=O)Nc1[c]ccc(CCCO)c1 + [H], 113.5
C-H: CC(=O)Nc1cc[c]c(CCCO)c1 + [H], 113.1
C-H: CC(=O)Nc1c[c]cc(CCCO)c1 + [H], 112.6
C-H: CC(=O)Nc1[c]c(CCCO)ccc1 + [H], 111.6
C-N: CC([NH])=O + OCCCc1c[c]ccc1, 111.5
O-H: CC(=O)Nc1cccc(CCC[O])c1 + [H], 106.6
C-C: CC(=O)Nc1c[c]ccc1 + [CH2]CCO, 105.7
C-H: CC(=O)Nc1cccc(C[CH]CO)c1 + [H], 99.8
C-H: [CH2]C(=O)Nc1cccc(CCCO)c1 + [H], 98.0
C-O: [CH2]CCc1cccc(NC(C)=O)c1 + [OH], 96.7
N-H: CC(=O)[N]c1cccc(CCCO)c1 + [H], 96.1
C-H: CC(=O)Nc1cccc(CC[CH]O)c1 + [H], 94.4
C-C: [CH2]Cc1cccc(NC(C)=O)c1 + [CH2]O, 89.5
C-C: [CH3] + O=[C]Nc1cccc(CCCO)c1, 89.0
C-N: C[C]=O + [NH]c1cccc(CCCO)c1, 84.7
C-C: [CH2]c1cccc(NC(C)=O)c1 + [CH2]CO, 80.4

### FC(F)(F)c1cc(C2CC2)cc(C(F)(F)F)c1

C-F: [F] + F[C](F)c1cc(C2CC2)cc(C(F)(F)F)c1, 119.0
C-H: FC(F)(F)c1[c]c(C(F)(F)F)cc(C2CC2)c1 + [H], 116.2
C-C: FC(F)(F)c1c[c]cc(C(F)(F)F)c1 + [CH]1CC1, 114.6
C-H: FC(F)(F)c1[c]c(C2CC2)cc(C(F)(F)F)c1 + [H], 113.9
C-C: F[C](F)F + FC(F)(F)c1c[c]cc(C2CC2)c1, 110.0
C-H: FC(F)(F)c1cc(C2[CH]C2)cc(C(F)(F)F)c1 + [H], 108.6
C-H: FC(F)(F)c1cc([C]2CC2)cc(C(F)(F)F)c1 + [H], 98.0

### CC(C)C1CCCC1[N+](=O)[O-]

C-H: [CH2]C(C)C1CCCC1[N+](=O)[O-] + [H], 102.3
C-H: CC(C)C1[CH]CCC1[N+](=O)[O-] + [H], 97.9
C-H: CC(C)C1C[CH]CC1[N+](=O)[O-] + [H], 97.5
C-H: CC(C)C1CC[CH]C1[N+](=O)[O-] + [H], 97.5
C-H: C[C](C)C1CCCC1[N+](=O)[O-] + [H], 97.5
C-H: CC(C)[C]1CCCC1[N+](=O)[O-] + [H], 95.2
C-H: CC(C)C1CCC[C]1[N+](=O)[O-] + [H], 93.3
C-C: [CH3] + C[CH]C1CCCC1[N+](=O)[O-], 88.3
C-C: C[CH]C + O=[N+]([O-])C1[CH]CCC1, 85.4
C-N: CC(C)C1[CH]CCC1 + O=[N+][O-], 61.6

### O=P(O)(O)c1ccc(CO)cc1

O-P: O=[P](O)c1ccc(CO)cc1 + [OH], 120.0
O-H: [O]P(=O)(O)c1ccc(CO)cc1 + [H], 114.4
C-H: O=P(O)(O)c1[c]cc(CO)cc1 + [H], 113.1
C-H: O=P(O)(O)c1c[c]c(CO)cc1 + [H], 112.9
O-H: [O]Cc1ccc(P(=O)(O)O)cc1 + [H], 105.2
C-P: O=[P](O)O + OCc1cc[c]cc1, 103.1
C-C: O=P(O)(O)c1cc[c]cc1 + [CH2]O, 99.2
C-H: O=P(O)(O)c1ccc([CH]O)cc1 + [H], 82.2
C-O: [CH2]c1ccc(P(=O)(O)O)cc1 + [OH], 81.0

### N#CCNS(=O)(=O)CBr

C-C: [C]#N + [CH2]NS(=O)(=O)CBr, 111.5
N-H: N#CC[N]S(=O)(=O)CBr + [H], 104.7
C-H: N#CCNS(=O)(=O)[CH]Br + [H], 98.8
C-H: N#C[CH]NS(=O)(=O)CBr + [H], 87.9
C-N: [CH2]C#N + [NH]S(=O)(=O)CBr, 79.5
N-S: N#CC[NH] + O=[S](=O)CBr, 76.4
C-S: N#CCN[S](=O)=O + [CH2]Br, 71.2
C-Br: [CH2]S(=O)(=O)NCC#N + [Br], 68.5